Reaction thermochemistry, calculated (gas phase, 298.15 K, machine-learned potential, ±0.03 eV):

| reaction | type | heat of reaction (eV) |
| --- | --- | --- |
| C=CCC(C)CC(F)(F)F + C = C=CCCC + CCC(F)(F)F | exchange of groups with methane | 0.138 |
| C=CCC(C)CC(N)=O + ClCl = C=CCC(C)C(Cl)C(N)=O + Cl | chlorination of a saturated carbon | -1.282 |